Reaction thermochemistry (calculated, isolated molecules, 298.15 K, ±3 kJ/mol):

reaction: type; heat of reaction (kJ/mol); Gibbs energy of reaction (kJ/mol)
CS(=O)(=O)CC(=O)CCN + methylamine, CN -> CN=C(CCN)CS(C)(=O)=O + water, O: imine formation with methylamine; -4; -1
CS(=O)(=O)CC(=O)CCN + methanol, CO -> COC(O)(CCN)CS(C)(=O)=O: addition of methanol to the carbonyl group; -50; 5
CS(=O)(=O)CC(=O)CCN + chlorine, ClCl -> NCCC(=O)CS(=O)(=O)CCl + hydrogen chloride, Cl: chlorination of a saturated carbon; -94; -92
CS(=O)(=O)CC(=O)CCN + hydrogen, [H][H] -> CS(=O)(=O)CC(O)CCN: hydrogenation of the C=O bond; -75; -39